Bond dissociation enthalpies of Cc1ccc(CPc2ccccc2)cc1 (computed, isolated molecules, 298.15 K, from a machine-learned potential, ±0.03 eV)

bond: radicals formed; bond dissociation enthalpy (eV)
C-C: methyl radical ([CH3]) + [c]1ccc(CPc2ccccc2)cc1; 4.482
C-C: Cc1cc[c]cc1 + [CH2]Pc1ccccc1; 4.373
C-P: [CH2]c1ccc(C)cc1 + [PH]c1ccccc1; 2.502
C-P: Cc1ccc(C[PH])cc1 + phenyl radical ([c]1ccccc1); 3.745
C-H: [CH2]c1ccc(CPc2ccccc2)cc1 + hydrogen atom ([H]); 3.859
C-H: Cc1[c]cc(CPc2ccccc2)cc1 + hydrogen atom ([H]); 4.872
C-H: Cc1c[c]c(CPc2ccccc2)cc1 + hydrogen atom ([H]); 4.894
C-H: Cc1ccc([CH]Pc2ccccc2)cc1 + hydrogen atom ([H]); 3.807
P-H: Cc1ccc(C[P]c2ccccc2)cc1 + hydrogen atom ([H]); 3.465
C-H: Cc1ccc(CPc2[c]cccc2)cc1 + hydrogen atom ([H]); 4.875
C-H: Cc1ccc(CPc2c[c]ccc2)cc1 + hydrogen atom ([H]); 4.873
C-H: Cc1ccc(CPc2cc[c]cc2)cc1 + hydrogen atom ([H]); 4.884